Calculated vibrations (isolated molecules, harmonic):

**CNCO[C@H]1CC[C@]2(Cc3nn[nH]n3)CCC(NC)(NC)[C@@H]12, C14H27N7O**

Vibrational wavenumbers, cm⁻¹: 18, 35, 53, 55, 62, 92, 112, 116, 134, 137, 158, 175, 177, 198, 203, 218, 232, 264, 283, 296, 326, 340, 354, 380, 389, 412, 422, 445, 463, 544, 585, 589, 608, 628, 644, 694, 723, 737, 745, 753, 763, 784, 802, 832, 850, 869, 885, 910, 940, 952, 960, 970, 992, 1001, 1025, 1031, 1044, 1047, 1053, 1063, 1077, 1097, 1117, 1128, 1137, 1144, 1149, 1154, 1155, 1170, 1173, 1182, 1186, 1197, 1209, 1220, 1240, 1247, 1255, 1257, 1277, 1287, 1300, 1319, 1324, 1340, 1343, 1346, 1358, 1366, 1386, 1394, 1408, 1426, 1453, 1456, 1461, 1475, 1478, 1488, 1488, 1492, 1494, 1497, 1500, 1502, 1504, 1508, 1509, 1513, 1524, 1532, 1537, 1541, 2965, 2985, 3009, 3009, 3011, 3026, 3036, 3042, 3060, 3063, 3076, 3078, 3084, 3096, 3099, 3104, 3107, 3114, 3116, 3119, 3121, 3129, 3148, 3529, 3552, 3561, 3664
Zero-point energy: 1135.2 kJ/mol
Entropy at 298.15 K (vibrations below 60 cm^-1 counted as 60): 638.8 J/(mol K)
Rotational constants (GHz): 0.347, 0.243, 0.174

**CNCO[C@H]1CSCC[C@H]([N+](=O)[O-])C1, C8H16N2O3S**

Vibrational wavenumbers, cm⁻¹: 51, 62, 86, 96, 116, 139, 163, 205, 223, 224, 234, 282, 294, 333, 381, 406, 449, 460, 530, 593, 641, 692, 698, 733, 745, 762, 787, 852, 865, 896, 940, 964, 979, 1008, 1037, 1046, 1064, 1115, 1123, 1151, 1167, 1171, 1200, 1217, 1233, 1246, 1273, 1292, 1308, 1332, 1340, 1347, 1373, 1375, 1394, 1408, 1422, 1429, 1448, 1460, 1468, 1482, 1489, 1500, 1501, 1512, 1529, 1607, 2965, 2989, 2992, 3036, 3046, 3046, 3054, 3058, 3093, 3096, 3116, 3116, 3139, 3140, 3159, 3552
Zero-point energy: 667.2 kJ/mol
Entropy at 298.15 K (vibrations below 60 cm^-1 counted as 60): 498.4 J/(mol K)
Rotational constants (GHz): 0.758, 0.565, 0.403